Calculated electron affinities of radicals (gas phase, 298.15 K, machine-learned potential, ±2 kJ/mol)

| radical | anion | electron affinity (kJ/mol) |
| --- | --- | --- |
| N#CC([NH])(CCl)CC1CC1 | N#CC([NH-])(CCl)CC1CC1 | 214.4 |
| N#CC([NH])(CCl)CCl | N#CC([NH-])(CCl)CCl | 233.9 |
| N#CC(N)([CH]C(N)=O)CF | N#CC(N)([CH-]C(N)=O)CF | 245.0 |
| N#CC([NH])(CF)CC(N)=O | N#CC([NH-])(CF)CC(N)=O | 270.0 |
| N#CC(N)(CF)CC([NH])=O | N#CC(N)(CF)CC([NH-])=O | 355.4 |